Computed bond lengths and angles (gas phase, atoms numbered as in the SMILES, hydrogens last):

C/C(=C/Cc1ccccc1)c1ccncc1

bond,length (Å)
C1-C2,1.504
C2=C3,1.341
C3-C4,1.497
C4-C5,1.515
C5:C6,1.397
C6:C7,1.388
C7:C8,1.392
C8:C9,1.388
C9:C10,1.393
C2-C11,1.483
C11:C12,1.395
C12:C13,1.390
C13:N14,1.335
N14:C15,1.336
C15:C16,1.388
C10:C5,1.393
C16:C11,1.396
C1-H17,1.090
C1-H18,1.091
C1-H19,1.088
C3-H20,1.086
C4-H21,1.093
C4-H22,1.091
C6-H23,1.083
C7-H24,1.081
C8-H25,1.081
C9-H26,1.081
C10-H27,1.082
C12-H28,1.081
C13-H29,1.083
C15-H30,1.083
C16-H31,1.081

angle,value (degrees)
C1-C2-C3,121.0
C1-C2-C11,116.0
C3-C2-C11,122.9
C2-C3-C4,127.1
C3-C4-C5,114.4
C4-C5-C6,119.5
C4-C5-C10,122.0
C6-C5-C10,118.5
C5-C6-C7,120.9
C6-C7-C8,120.1
C7-C8-C9,119.5
C8-C9-C10,120.2
C9-C10-C5,120.7
C2-C11-C12,122.1

C/C(=C\Cl)Cc1ccccc1

bond,length (Å)
C1-C2,1.494
C2=C3,1.333
C3-Cl4,1.730
C2-C5,1.507
C5-C6,1.511
C6:C7,1.396
C7:C8,1.389
C8:C9,1.392
C9:C10,1.389
C10:C11,1.392
C11:C6,1.392
C1-H12,1.092
C1-H13,1.091
C1-H14,1.086
C3-H15,1.079
C5-H16,1.091
C5-H17,1.092
C7-H18,1.083
C8-H19,1.081
C9-H20,1.081
C10-H21,1.081
C11-H22,1.083

angle,value (degrees)
C1-C2-C3,124.7
C1-C2-C5,116.6
C3-C2-C5,118.6
C2-C3-Cl4,124.3
C2-C5-C6,112.2
C5-C6-C7,120.1
C5-C6-C11,121.1
C7-C6-C11,118.8
C6-C7-C8,120.7
C7-C8-C9,120.1
C8-C9-C10,119.6
C9-C10-C11,120.0
C10-C11-C6,120.8

C/C(=C/Cl)c1ccc(C#N)cc1

bond,length (Å)
C1-C2,1.503
C2=C3,1.335
C3-Cl4,1.725
C2-C5,1.481
C5:C6,1.397
C6:C7,1.386
C7:C8,1.396
C8-C9,1.434
C9#N10,1.158
C8:C11,1.395
C11:C12,1.387
C12:C5,1.397
C1-H13,1.090
C1-H14,1.088
C1-H15,1.090
C3-H16,1.079
C6-H17,1.080
C7-H18,1.080
C11-H19,1.080
C12-H20,1.081

angle,value (degrees)
C1-C2-C3,119.3
C1-C2-C5,117.2
C3-C2-C5,123.5
C2-C3-Cl4,124.8
C2-C5-C6,120.9
C2-C5-C12,120.2
C6-C5-C12,118.9
C5-C6-C7,120.8
C6-C7-C8,119.7
C7-C8-C9,120.0
C7-C8-C11,120.1
C9-C8-C11,119.9
C8-C9-N10,179.8
C8-C11-C12,119.7

C/C(=C\Cl)c1ccc(C#N)cc1

bond,length (Å)
C1-C2,1.499
C2=C3,1.338
C3-Cl4,1.722
C2-C5,1.480
C5:C6,1.400
C6:C7,1.385
C7:C8,1.396
C8-C9,1.434
C9#N10,1.158
C8:C11,1.395
C11:C12,1.386
C12:C5,1.399
C1-H13,1.086
C1-H14,1.091
C1-H15,1.089
C3-H16,1.078
C6-H17,1.080
C7-H18,1.080
C11-H19,1.080
C12-H20,1.080

angle,value (degrees)
C1-C2-C3,123.4
C1-C2-C5,118.2
C3-C2-C5,118.4
C2-C3-Cl4,124.1
C2-C5-C6,121.5
C2-C5-C12,120.1
C6-C5-C12,118.4
C5-C6-C7,121.1
C6-C7-C8,119.8
C7-C8-C9,120.0
C7-C8-C11,119.9
C9-C8-C11,120.1
C8-C9-N10,179.8
C8-C11-C12,119.8